## Vibrations of N#C/C=C(\CCO)C1CC1, C8H11NO (computed, gas phase, harmonic)

Harmonic vibrations (cm^-1): 34, 62, 87, 132, 167, 190, 253, 284, 337, 386, 441, 477, 517, 564, 664, 750, 793, 827, 846, 879, 901, 922, 997, 1005, 1048, 1057, 1090, 1104, 1113, 1132, 1147, 1206, 1222, 1245, 1275, 1319, 1371, 1388, 1424, 1437, 1475, 1492, 1516, 1520, 1679, 2267, 3027, 3043, 3089, 3112, 3146, 3156, 3160, 3212, 3238, 3251, 3816
Zero-point energy: 4.791 eV
Entropy at 298.15 K (vibrations below 60 cm^-1 counted as 60): 423.8 J/(mol K)
Rotational constants (GHz): 1.776, 1.048, 0.788